## Computed molecules in contact (gas phase, best geometry found, against the relaxed molecules far apart, ±0.4 kJ/mol)

{"pair": "C[N+](C)(C)C with C=CC=O", "interaction_energy_kj_per_mol": -61}
{"pair": "N#C[C@@H](Br)CO with CC(=O)O", "interaction_energy_kj_per_mol": -44}